Enthalpies of homolysis of O=C(Cc1ccco1)N=CC(F)F (computed, isolated molecules, 298.15 K, ±0.6 kcal/mol):

bond	radicals formed	enthalpy of homolysis (kcal/mol)
C-H	O=C(Cc1cc[c]o1)N=CC(F)F + [H] (hydrogen atom)	120.3
C-H	O=C(Cc1[c]cco1)N=CC(F)F + [H] (hydrogen atom)	120.3
C-H	O=C(Cc1c[c]co1)N=CC(F)F + [H] (hydrogen atom)	120.2
C-C	[CH2]C(=O)N=CC(F)F + [c]1ccco1	106.5
C-F	O=C(Cc1ccco1)N=C[CH]F + [F] (fluorine atom)	105.5
C-H	O=C(Cc1ccco1)N=[C]C(F)F + [H] (hydrogen atom)	101.0
C-C	[CH]=NC(=O)Cc1ccco1 + F[CH]F	95.1
C-H	O=C(Cc1ccco1)N=C[C](F)F + [H] (hydrogen atom)	90.4
C-H	O=C([CH]c1ccco1)N=CC(F)F + [H] (hydrogen atom)	78.6
C-N	O=[C]Cc1ccco1 + [N]=CC(F)F	78.2
C-C	O=[C]N=CC(F)F + [CH2]c1ccco1	55.1